Calculated vibrations (gas phase, harmonic):

C[C@H]1C[C@@H](NCO)N(C(=O)O)[C@@H](C(=O)CBr)CN1, C10H18BrN3O4

Harmonic vibrations (cm^-1): 31, 43, 66, 67, 84, 90, 103, 120, 133, 155, 162, 209, 238, 246, 257, 267, 312, 321, 353, 368, 400, 418, 454, 462, 484, 535, 541, 574, 580, 616, 634, 645, 721, 738, 785, 787, 834, 869, 891, 904, 945, 950, 988, 1003, 1025, 1070, 1082, 1102, 1107, 1115, 1142, 1164, 1173, 1179, 1194, 1213, 1226, 1232, 1244, 1248, 1283, 1286, 1310, 1335, 1348, 1366, 1381, 1384, 1391, 1401, 1414, 1417, 1450, 1463, 1472, 1498, 1504, 1506, 1512, 1514, 1527, 1538, 1770, 1780, 2943, 2984, 3015, 3034, 3035, 3043, 3058, 3058, 3096, 3110, 3123, 3124, 3130, 3211, 3548, 3557, 3794, 3823
Zero-point energy: 786 kJ/mol
Entropy at 298.15 K (vibrations below 60 cm^-1 counted as 60): 590.1 J/(mol K)
Rotational constants (GHz): 0.400, 0.268, 0.207

C[C@H]1C[C@H](NN)[C@]2(CN[Si](C)(C)C)NCC[C@@H]2[C@H]1B(O)O, C13H31BN4O2Si

Harmonic vibrations (cm^-1): 14, 22, 34, 40, 58, 74, 89, 109, 114, 134, 142, 149, 164, 167, 180, 190, 206, 212, 224, 230, 241, 253, 262, 282, 294, 309, 315, 340, 361, 376, 381, 442, 468, 472, 495, 506, 524, 571, 602, 620, 642, 667, 670, 672, 683, 689, 700, 746, 754, 762, 796, 823, 838, 853, 858, 861, 864, 878, 901, 916, 931, 948, 963, 973, 992, 1011, 1015, 1030, 1037, 1051, 1085, 1088, 1095, 1108, 1142, 1147, 1158, 1170, 1184, 1206, 1210, 1244, 1249, 1257, 1277, 1285, 1287, 1290, 1292, 1293, 1308, 1325, 1334, 1347, 1357, 1367, 1375, 1386, 1389, 1404, 1414, 1417, 1422, 1430, 1453, 1460, 1462, 1464, 1470, 1474, 1480, 1487, 1490, 1501, 1507, 1510, 1511, 1525, 1672, 2974, 2992, 2996, 3012, 3016, 3020, 3022, 3027, 3032, 3048, 3060, 3067, 3068, 3070, 3073, 3096, 3101, 3102, 3104, 3107, 3109, 3114, 3114, 3128, 3456, 3473, 3552, 3576, 3608, 3842, 3884
Zero-point energy: 1201 kJ/mol
Entropy at 298.15 K (vibrations below 60 cm^-1 counted as 60): 702.4 J/(mol K)
Rotational constants (GHz): 0.422, 0.181, 0.148